**Conformers, computed (gas phase, atoms numbered as in the SMILES, hydrogens last, ±0.004 eV)**

CC(C)N(C)CSc1nc2c(s1)CC2

conformer: shape | energy above the lowest (eV)
1: C1-C2-N4-C5 62°; C2-N4-C6-S7 -60°; N4-C6-S7-C8 -92°; C6-S7-C8-N9 -25° | 0.000
2: C1-C2-N4-C5 46°; C2-N4-C6-S7 76°; N4-C6-S7-C8 -89°; C6-S7-C8-N9 -21° | 0.007
3: C1-C2-N4-C5 45°; C2-N4-C6-S7 -69°; N4-C6-S7-C8 96°; C6-S7-C8-N9 32° | 0.009
4: C1-C2-N4-C5 -178°; C2-N4-C6-S7 -62°; N4-C6-S7-C8 -180°; C6-S7-C8-N9 -1° | 0.064
5: C1-C2-N4-C5 -46°; C2-N4-C6-S7 -72°; N4-C6-S7-C8 -178°; C6-S7-C8-N9 1° | 0.101

N#Cc1ccc(C[C@@](N)(O)C#N)cc1

1: C5-C6-C7-C8 90°; C6-C7-C8-N9 -177°; C7-C8-N9-H19 -179°; C7-C8-O10-H21 57° | 0.000
2: C5-C6-C7-C8 84°; C6-C7-C8-N9 59°; C7-C8-N9-H19 -53°; C7-C8-O10-H21 -78° | 0.011
3: C5-C6-C7-C8 85°; C6-C7-C8-N9 179°; C7-C8-N9-H19 43°; C7-C8-O10-H21 -168° | 0.053
4: C5-C6-C7-C8 97°; C6-C7-C8-N9 -55°; C7-C8-N9-H19 180°; C7-C8-O10-H21 70° | 0.055
5: C5-C6-C7-C8 -86°; C6-C7-C8-N9 65°; C7-C8-N9-H19 -178°; C7-C8-O10-H21 62° | 0.079